# Enthalpies of isomers, calculated (gas phase, 298.15 K, from a machine-learned potential, ±0.2 kcal/mol)

## C12H23NO

isomer	ΔH relative to the lowest isomer listed (kcal/mol)
CC[C@H]1COC[C@@H]1NCC1CCCC1	0.0
CC[C@H]1COC[C@H]1NCC1CCCC1	0.5

## C7H7NOS

isomer	ΔH relative to the lowest isomer listed (kcal/mol)
C=C/C=C(\S)C(=O)CC#N	0.0
C=C/C=C(/S)C(=O)CC#N	4.8